Bond strengths, computed (isolated molecules, 298.15 K, ±2 kJ/mol):

CSc1csc(C(C)=O)n1

bond,radicals formed,bond dissociation enthalpy (kJ/mol)
C-S,[CH3] + CC(=O)c1nc([S])cs1,285
C-S,C[S] + CC(=O)c1n[c]cs1,370
C-C,CSc1csc([C]=O)n1 + [CH3],371
C-H,[CH2]Sc1csc(C(C)=O)n1 + [H],397
C-H,[CH2]C(=O)c1nc(SC)cs1 + [H],401
C-C,CSc1cs[c]n1 + C[C]=O,411
C-H,CSc1[c]sc(C(C)=O)n1 + [H],496

C#Cc1cccc(C=CCN(C)C)c1

bond,radicals formed,bond dissociation enthalpy (kJ/mol)
C-N,C#Cc1cccc(C=C[CH2])c1 + C[N]C,255
C-H,C#Cc1cccc(C=C[CH]N(C)C)c1 + [H],310
C-N,C#Cc1cccc(C=CC[N]C)c1 + [CH3],332
C-H,C#Cc1cccc(C=CCN([CH2])C)c1 + [H],389
C-C,[CH]=Cc1cccc(C#C)c1 + [CH2]N(C)C,390
C-H,C#Cc1cccc([C]=CCN(C)C)c1 + [H],437
C-H,C#Cc1cccc(C=[C]CN(C)C)c1 + [H],457
C-H,C#Cc1cc[c]c(C=CCN(C)C)c1 + [H],470
C-H,C#Cc1c[c]cc(C=CCN(C)C)c1 + [H],472
C-H,C#Cc1[c]c(C=CCN(C)C)ccc1 + [H],475
C-H,C#Cc1[c]ccc(C=CCN(C)C)c1 + [H],478
C-C,C#Cc1c[c]ccc1 + [CH]=CCN(C)C,490
C-H,[C]#Cc1cccc(C=CCN(C)C)c1 + [H],546
C-C,[C]#C + CN(C)CC=Cc1c[c]ccc1,584